# Molecules in contact (calculated, gas phase, best geometry found, against the relaxed molecules far apart, machine-learned potential, ±0.1 kcal/mol)

pair	binding energy (kcal/mol)
CC[C@@H](C)CCl with C#N	3.6
C/C=C/C#N with CC(C)=O	6.7
C#CCC#[N+][O-] with c1cc[nH]c1	8.0
[F-] with C1CCCC1	12.6